## Calculated reaction energies (isolated molecules, 298.15 K, ±0.04 eV)

reaction: reaction enthalpy (eV)
NC(=O)c1ccc(-c2ccccc2)cc1 + ClCl = NC(=O)c1ccc(-c2ccccc2Cl)cc1 + Cl: -1.201
NC(=O)c1ccc(-c2ccccc2)cc1 + O[N+](=O)[O-] = NC(=O)c1ccc(-c2ccccc2)c([N+](=O)[O-])c1 + O: -1.078
NC(=O)c1ccc(-c2ccccc2)cc1 + O[N+](=O)[O-] = NC(=O)c1ccc(-c2ccccc2[N+](=O)[O-])cc1 + O: -1.130
NC(=O)c1ccc(-c2ccccc2)cc1 + O = N + O=C(O)c1ccc(-c2ccccc2)cc1: -0.012
NC(=O)c1ccc(-c2ccccc2)cc1 + ClCl = NC(=O)c1ccc(-c2ccccc2)cc1Cl + Cl: -1.172
NC(=O)c1ccc(-c2ccccc2)cc1 + C = Cc1ccc(-c2ccccc2)cc1 + NC=O: 0.361